**Conformers of CC(=O)C[N@@]1C[C@@H]1CC(=O)O (computed, isolated molecules, atoms numbered as in the SMILES, hydrogens last, from a machine-learned potential, ±0.4 kJ/mol)**

conformer,shape,energy above the lowest (kJ/mol)
1,C1-C2-C4-N5 -30°; C2-C4-N5-C6 -164°; C6-C7-C8-C9 -155°; C7-C8-C9-O10 -2°; C8-C9-O11-H22 180°,0.00
2,C1-C2-C4-N5 34°; C2-C4-N5-C6 93°; C6-C7-C8-C9 -147°; C7-C8-C9-O10 -8°; C8-C9-O11-H22 179°,0.35
3,C1-C2-C4-N5 30°; C2-C4-N5-C6 87°; C6-C7-C8-C9 -32°; C7-C8-C9-O10 143°; C8-C9-O11-H22 10°; hydrogen bond O11-H···N5 1.77 Å,2.53
4,C1-C2-C4-N5 -70°; C2-C4-N5-C6 -151°; C6-C7-C8-C9 -32°; C7-C8-C9-O10 145°; C8-C9-O11-H22 10°; hydrogen bond O11-H···N5 1.76 Å,4.24